## Vibrations of FC(F)[C@H]1C[C@H]1/C=C\[SiH3], C6H10F2Si (computed, gas phase, harmonic)

Frequencies (harmonic, cm-1): 34, 59, 116, 133, 157, 206, 254, 323, 388, 414, 539, 558, 597, 647, 672, 743, 770, 831, 857, 905, 949, 965, 972, 978, 1020, 1037, 1081, 1097, 1115, 1126, 1136, 1199, 1211, 1236, 1342, 1382, 1388, 1414, 1474, 1510, 1647, 2238, 2257, 2262, 3096, 3119, 3140, 3145, 3150, 3191, 3242
Zero-point energy: 3.926 eV
Entropy at 298.15 K (vibrations below 60 cm^-1 counted as 60): 417.8 J/(mol K)
Rotational constants (GHz): 2.635, 0.676, 0.637